Acidities (calculated, isolated molecules, 298.15 K, from a machine-learned potential, ±2 kJ/mol):

**CCNS(=O)(=O)c1cccc(Br)c1**

ion formed: atom; deprotonation enthalpy (kJ/mol)
CC[N-]S(=O)(=O)c1cccc(Br)c1: N; 1419.3

**CS(=O)(=O)C1C(=O)OCC1F**

CS(=O)(=O)[C-]1C(=O)OCC1F: C; 1376.4
[CH2-]S(=O)(=O)C1C(=O)OCC1F: C; 1467.9

**CS(=O)(=O)OCc1ccc(Cl)cc1**

[CH2-]S(=O)(=O)OCc1ccc(Cl)cc1: C; 1498.4

**CS(=O)(=O)CS(=O)(=O)NCS**

CS(=O)(=O)CS(=O)(=O)[N-]CS: N; 1380.8
CS(=O)(=O)CS(=O)(=O)NC[S-]: S; 1393.5
CS(=O)(=O)[CH-]S(=O)(=O)NCS: C; 1398.8
[CH2-]S(=O)(=O)CS(=O)(=O)NCS: C; 1468.0

**CON1CC(N)CC1=O**

CON1CC(N)[CH-]C1=O: C; 1517.1
CON1CC([NH-])CC1=O: N; 1593.2

**O=C(C[SiH3])C(=O)CCCl**

O=C([CH-][SiH3])C(=O)CCCl: C; 1414.8

**FC(F)c1nc[nH]n1**

FC(F)c1nc[n-]n1: N; 1390.0

**C1CC2NCNCC2N1**

C1[N-]C2CCNC2CN1: N; 1598.2
C1CC2NC[N-]CC2N1: N; 1604.5
C1CC2NCNCC2[N-]1: N; 1622.2

**N#Cc1ccc2ccc(N)nc2c1**

N#Cc1ccc2ccc([NH-])nc2c1: N; 1443.8